**Tautomeric equilibria, calculated (gas phase, 298.15 K, machine-learned potential, ±0.7 kcal/mol)**

{"tautomer_a": "O=C(Cc1ncno1)C1CCNCCCO1", "tautomer_b": "OC(Cc1ncno1)=C1CCNCCCO1", "delta_h_a_to_b_kcal_per_mol": 5.9, "delta_g_a_to_b_kcal_per_mol": 6.2}
{"tautomer_a": "O=C(Cc1ncno1)C1CCNCCCO1", "tautomer_b": "OC(C=C1N=CNO1)=C1CCNCCCO1", "delta_h_a_to_b_kcal_per_mol": 35.2, "delta_g_a_to_b_kcal_per_mol": 35.3}
{"tautomer_a": "O=C(Cc1ncno1)C1CCNCCCO1", "tautomer_b": "OC(C=C1NC=NO1)=C1CCNCCCO1", "delta_h_a_to_b_kcal_per_mol": 26.6, "delta_g_a_to_b_kcal_per_mol": 26.6}
{"tautomer_a": "O=C(Cc1ncno1)C1CCNCCCO1", "tautomer_b": "O=C(C=C1NC=NO1)C1CCNCCCO1", "delta_h_a_to_b_kcal_per_mol": 7.6, "delta_g_a_to_b_kcal_per_mol": 8.0}
{"tautomer_a": "O=C(Cc1ncsn1)C1CCCNC1", "tautomer_b": "OC(Cc1ncsn1)=C1CCCNC1", "delta_h_a_to_b_kcal_per_mol": 9.1, "delta_g_a_to_b_kcal_per_mol": 9.4}
{"tautomer_a": "O=C(Cc1ncsn1)C1CCCNC1", "tautomer_b": "OC(=Cc1ncsn1)C1CCCNC1", "delta_h_a_to_b_kcal_per_mol": -0.7, "delta_g_a_to_b_kcal_per_mol": 0.0}
{"tautomer_a": "O=C(Cc1ncsn1)C1CCCNC1", "tautomer_b": "OC(C=C1N=CSN1)=C1CCCNC1", "delta_h_a_to_b_kcal_per_mol": 33.5, "delta_g_a_to_b_kcal_per_mol": 33.5}
{"tautomer_a": "O=C(Cc1nn[nH]n1)c1cnnnc1", "tautomer_b": "O=C(C=C1N=NN=N1)C1=CNNN=C1", "delta_h_a_to_b_kcal_per_mol": 49.1, "delta_g_a_to_b_kcal_per_mol": 48.1}
{"tautomer_a": "O=C(Cc1nn[nH]n1)c1cnnnc1", "tautomer_b": "O=C(Cc1nnn[nH]1)c1cnnnc1", "delta_h_a_to_b_kcal_per_mol": 0.4, "delta_g_a_to_b_kcal_per_mol": 0.3}
{"tautomer_a": "O=C(Cc1nn[nH]n1)c1cnnnc1", "tautomer_b": "O=C(C=C1N=NN=N1)C1C=NNN=C1", "delta_h_a_to_b_kcal_per_mol": 39.2, "delta_g_a_to_b_kcal_per_mol": 38.8}
{"tautomer_a": "O=C(Cc1nn[nH]n1)c1cnnnc1", "tautomer_b": "OC(=Cc1nn[nH]n1)c1cnnnc1", "delta_h_a_to_b_kcal_per_mol": -2.7, "delta_g_a_to_b_kcal_per_mol": -1.9}
{"tautomer_a": "O=C(Cc1nnc[nH]1)C1CC(O)NCCC1C(F)(F)F", "tautomer_b": "OC(=Cc1ncn[nH]1)C1CC(O)NCCC1C(F)(F)F", "delta_h_a_to_b_kcal_per_mol": -3.2, "delta_g_a_to_b_kcal_per_mol": -2.5}
{"tautomer_a": "O=C(Cc1nnc[nH]1)C1CC(O)NCCC1C(F)(F)F", "tautomer_b": "OC(Cc1ncn[nH]1)=C1CC(O)NCCC1C(F)(F)F", "delta_h_a_to_b_kcal_per_mol": -0.8, "delta_g_a_to_b_kcal_per_mol": -0.4}
{"tautomer_a": "O=C(Cc1nnc[nH]1)C1CC(O)NCCC1C(F)(F)F", "tautomer_b": "OC(C=C1NC=NN1)=C1CC(O)NCCC1C(F)(F)F", "delta_h_a_to_b_kcal_per_mol": 21.6, "delta_g_a_to_b_kcal_per_mol": 21.8}
{"tautomer_a": "O=C(Cc1nnc[nH]1)C1CC(O)NCCC1C(F)(F)F", "tautomer_b": "OC(Cc1nc[nH]n1)=C1CC(O)NCCC1C(F)(F)F", "delta_h_a_to_b_kcal_per_mol": 0.1, "delta_g_a_to_b_kcal_per_mol": 0.8}
{"tautomer_a": "O=C(Cc1onnc1F)OCO", "tautomer_b": "OCOC(O)=Cc1onnc1F", "delta_h_a_to_b_kcal_per_mol": 16.9, "delta_g_a_to_b_kcal_per_mol": 17.1}
{"tautomer_a": "O=C(Cc1onnc1F)OCO", "tautomer_b": "O=C(C=C1ONN=C1F)OCO", "delta_h_a_to_b_kcal_per_mol": 19.7, "delta_g_a_to_b_kcal_per_mol": 19.9}
{"tautomer_a": "O=C(Cn1cc(CO)c2cnncc21)c1ccccc1Br", "tautomer_b": "OCc1cn(C=C(O)c2ccccc2Br)c2cnncc12", "delta_h_a_to_b_kcal_per_mol": 7.4, "delta_g_a_to_b_kcal_per_mol": 7.2}
{"tautomer_a": "O=C(NC(=O)c1nnon1)Nc1ccccc1Sc1ccccc1", "tautomer_b": "O=C(N=C(O)c1nnon1)Nc1ccccc1Sc1ccccc1", "delta_h_a_to_b_kcal_per_mol": 8.2, "delta_g_a_to_b_kcal_per_mol": 8.3}
{"tautomer_a": "O=C(NC(=O)c1nnon1)Nc1ccccc1Sc1ccccc1", "tautomer_b": "O=C(NC(O)=Nc1ccccc1Sc1ccccc1)c1nnon1", "delta_h_a_to_b_kcal_per_mol": 15.2, "delta_g_a_to_b_kcal_per_mol": 15.8}
{"tautomer_a": "O=C(NC(=O)c1nnon1)Nc1ccccc1Sc1ccccc1", "tautomer_b": "OC(=Nc1ccccc1Sc1ccccc1)N=C(O)c1nnon1", "delta_h_a_to_b_kcal_per_mol": 23.7, "delta_g_a_to_b_kcal_per_mol": 23.6}
{"tautomer_a": "O=C(NC(=O)c1nnon1)Nc1ccccc1Sc1ccccc1", "tautomer_b": "O=C(N=C(O)Nc1ccccc1Sc1ccccc1)c1nnon1", "delta_h_a_to_b_kcal_per_mol": 9.6, "delta_g_a_to_b_kcal_per_mol": 10.1}